Electron affinities of radicals (calculated, gas phase, 298.15 K, from a machine-learned potential, ±1.9 kJ/mol)

{"radical": "[O]C1CCC(Br)CC1", "anion": "[O-]C1CCC(Br)CC1", "electron_affinity_kj_per_mol": 220.1}